# Reaction enthalpies from bond strengths (computed, isolated molecules, 298.15 K, bond dissociation enthalpies in kcal/mol, ±0.5 kcal/mol)

O=[N+]([O-])N1CCC(F)CC1 + C -> C[N+](=O)[O-] + FC1CCNCC1
Broken: N-N in O=[N+]([O-])N1CCC(F)CC1 48.8, C-H in C 104.7
Formed: N-C in C[N+](=O)[O-] 60.5, N-H in FC1CCNCC1 95.3
ΔH = 153.5 - 155.8 = -2.3 kcal/mol